Computed geometry and vibrations (isolated molecules, Å, at the energy minimum)

**Oc1nccc(-c2ccccc2)n1, C10H8N2O**

21
Oc1nccc(-c2ccccc2)n1
O -3.3409 1.8958 -1.3108
C -2.2405 1.1691 -1.5434
N -2.0132 0.8169 -2.8073
C -0.9150 0.0827 -2.9947
C -0.0714 -0.2800 -1.9615
C -0.4081 0.1635 -0.6806
C 0.4101 -0.1565 0.5089
C 1.7464 -0.5423 0.3862
C 2.4956 -0.8524 1.5138
C 1.9166 -0.7826 2.7760
C 0.5880 -0.3901 2.9059
C -0.1609 -0.0741 1.7808
N -1.5105 0.8923 -0.4737
H -3.7642 2.0193 -2.1674
H -0.7147 -0.2252 -4.0125
H 0.7927 -0.8969 -2.1454
H 2.2156 -0.5794 -0.5866
H 3.5312 -1.1419 1.4066
H 2.4988 -1.0269 3.6531
H 0.1351 -0.3296 3.8853
H -1.1908 0.2384 1.8674

Frequencies (harmonic, cm-1): 39, 90, 135, 194, 244, 312, 366, 409, 442, 488, 530, 555, 601, 626, 637, 695, 705, 747, 785, 810, 849, 862, 938, 947, 995, 1005, 1007, 1012, 1018, 1049, 1093, 1112, 1131, 1175, 1202, 1226, 1259, 1307, 1334, 1356, 1379, 1472, 1480, 1501, 1540, 1602, 1637, 1645, 1653, 3183, 3184, 3191, 3200, 3209, 3218, 3234, 3800
Zero-point energy: 427.1 kJ/mol
Entropy at 298.15 K (vibrations below 60 cm^-1 counted as 60): 408.0 J/(mol K)
Rotational constants (GHz): 2.180, 0.475, 0.394

**CP(C)/C=C/C=C/CCO, C8H15OP**

25
CP(C)/C=C/C=C/CCO
C -1.2440 -0.8353 3.6264
P -1.3329 0.7524 2.7010
C -0.2528 1.7597 3.7974
C -0.1425 0.3820 1.3870
C -0.4418 0.5414 0.0876
C 0.4732 0.2468 -1.0018
C 0.1592 0.4115 -2.2953
C 1.0651 0.0685 -3.4331
C 0.6094 -1.2105 -4.1297
O 0.6724 -2.3341 -3.2720
H -0.2136 -1.1264 3.8369
H -1.7252 -1.6224 3.0483
H -1.7798 -0.7295 4.5694
H -0.0601 2.7254 3.3331
H -0.7658 1.9333 4.7431
H 0.6988 1.2646 3.9971
H 0.8455 0.0106 1.6577
H -1.4256 0.9124 -0.1845
H 1.4616 -0.1155 -0.7360
H -0.8341 0.7742 -2.5456
H 1.0731 0.8781 -4.1663
H 2.0843 -0.0716 -3.0714
H -0.4045 -1.0778 -4.5223
H 1.2665 -1.4339 -4.9677
H 0.2135 -2.1038 -2.4594

Frequencies (harmonic, cm-1): 26, 51, 58, 85, 141, 168, 192, 201, 208, 238, 260, 295, 313, 357, 381, 422, 500, 526, 688, 722, 780, 796, 830, 856, 882, 894, 926, 930, 968, 973, 1005, 1025, 1092, 1119, 1154, 1194, 1216, 1249, 1308, 1314, 1328, 1330, 1333, 1367, 1381, 1430, 1467, 1468, 1477, 1480, 1482, 1520, 1634, 1700, 3005, 3024, 3026, 3039, 3093, 3094, 3107, 3112, 3112, 3130, 3130, 3133, 3138, 3147, 3805
Zero-point energy: 561.3 kJ/mol
Entropy at 298.15 K (vibrations below 60 cm^-1 counted as 60): 479.9 J/(mol K)
Rotational constants (GHz): 2.951, 0.327, 0.308

**CP(C)/C=C/C=C\CCO, C8H15OP**

25
CP(C)/C=C/C=C\CCO
C -3.0111 -2.0060 -1.1528
P -2.0692 -0.7082 -2.0553
C -2.4984 0.7521 -1.0346
C -0.4123 -1.0916 -1.4501
C 0.4102 -0.2682 -0.7754
C 1.7615 -0.6453 -0.3937
C 2.6242 0.1135 0.3058
C 2.3503 1.4769 0.8632
C 1.8985 1.3913 2.3193
O 0.6607 0.7169 2.4507
H -2.8439 -1.9536 -0.0769
H -4.0738 -1.8845 -1.3597
H -2.7095 -2.9884 -1.5136
H -3.5647 0.9446 -1.1488
H -1.9635 1.6312 -1.3910
H -2.2733 0.5972 0.0215
H -0.0356 -2.0717 -1.7351
H 0.0606 0.7122 -0.4776
H 2.0856 -1.6307 -0.7106
H 3.5953 -0.3106 0.5351
H 3.2581 2.0814 0.8155
H 1.5811 1.9935 0.2905
H 2.6722 0.9017 2.9195
H 1.7410 2.3893 2.7232
H 0.7562 -0.1430 2.0309

Frequencies (harmonic, cm-1): 30, 38, 86, 105, 137, 166, 197, 227, 228, 237, 259, 312, 343, 385, 399, 434, 543, 591, 682, 729, 753, 791, 829, 847, 857, 890, 906, 923, 966, 975, 1004, 1016, 1060, 1090, 1143, 1200, 1219, 1260, 1287, 1313, 1328, 1331, 1348, 1383, 1422, 1438, 1467, 1469, 1478, 1483, 1492, 1519, 1618, 1682, 3009, 3028, 3030, 3048, 3101, 3108, 3116, 3119, 3120, 3127, 3128, 3143, 3163, 3180, 3800
Zero-point energy: 563.1 kJ/mol
Entropy at 298.15 K (vibrations below 60 cm^-1 counted as 60): 469.7 J/(mol K)
Rotational constants (GHz): 2.003, 0.480, 0.439

**CP(C)/C=C\C=C\CCO, C8H15OP**

25
CP(C)/C=C\C=C\CCO
C 1.4932 1.9609 2.6346
P 0.6435 2.0357 1.0055
C 1.4504 3.5510 0.3459
C 1.6450 0.7973 0.1303
C 1.1519 -0.2303 -0.5845
C -0.2564 -0.5285 -0.7854
C -0.6796 -1.5787 -1.5052
C -2.1152 -1.9493 -1.6917
C -2.4732 -3.1748 -0.8559
O -2.3587 -2.9231 0.5314
H 1.1428 2.7834 3.2580
H 1.2437 1.0260 3.1336
H 2.5771 2.0319 2.5311
H 2.5380 3.4938 0.4112
H 1.1067 4.4143 0.9153
H 1.1627 3.6934 -0.6943
H 2.7264 0.8977 0.1978
H 1.8490 -0.9133 -1.0616
H -0.9817 0.1404 -0.3358
H 0.0600 -2.2418 -1.9469
H -2.3131 -2.1766 -2.7417
H -2.7591 -1.1204 -1.3960
H -3.5102 -3.4558 -1.0269
H -1.8413 -4.0196 -1.1502
H -1.5021 -2.5136 0.6815

Frequencies (harmonic, cm-1): 21, 32, 71, 91, 151, 166, 195, 208, 218, 220, 256, 288, 325, 379, 429, 448, 513, 593, 688, 724, 732, 740, 830, 847, 882, 892, 925, 928, 968, 984, 1003, 1027, 1084, 1099, 1135, 1203, 1216, 1246, 1306, 1314, 1327, 1329, 1357, 1379, 1399, 1430, 1466, 1467, 1477, 1480, 1481, 1520, 1620, 1697, 3004, 3024, 3026, 3038, 3094, 3101, 3107, 3112, 3112, 3127, 3129, 3130, 3136, 3162, 3803
Zero-point energy: 561.7 kJ/mol
Entropy at 298.15 K (vibrations below 60 cm^-1 counted as 60): 475.1 J/(mol K)
Rotational constants (GHz): 2.310, 0.398, 0.374